Computed vibrations (gas phase, harmonic)

Cc1ccc(S(N)(=O)=O)[nH]1, C5H8N2O2S

Harmonic vibrations (cm^-1): 38, 90, 108, 135, 160, 243, 301, 346, 364, 392, 470, 516, 521, 589, 634, 655, 667, 679, 794, 876, 881, 973, 1003, 1008, 1059, 1067, 1100, 1157, 1200, 1271, 1300, 1410, 1419, 1429, 1454, 1493, 1511, 1523, 1591, 1618, 3042, 3105, 3142, 3251, 3272, 3529, 3643, 3655
Zero-point energy: 86.8 kcal/mol
Entropy at 298.15 K (vibrations below 60 cm^-1 counted as 60): 416.2 J/(mol K)
Rotational constants (GHz): 2.700, 0.754, 0.671

FC(F)(F)[C@H]1CN(Br)CCO1, C5H7BrF3NO

Harmonic vibrations (cm^-1): 54, 97, 124, 153, 227, 271, 274, 310, 324, 405, 426, 501, 536, 575, 591, 674, 735, 857, 894, 936, 954, 1005, 1085, 1103, 1135, 1156, 1186, 1196, 1221, 1249, 1301, 1308, 1314, 1335, 1378, 1390, 1414, 1448, 1492, 1501, 1508, 3004, 3013, 3026, 3027, 3112, 3128, 3132
Zero-point energy: 81.6 kcal/mol
Entropy at 298.15 K (vibrations below 60 cm^-1 counted as 60): 423.3 J/(mol K)
Rotational constants (GHz): 1.622, 0.388, 0.336

C=C[C@H](Cl)OC(=O)CN(C)C, C7H12ClNO2

Harmonic vibrations (cm^-1): 26, 49, 65, 97, 111, 134, 208, 232, 240, 241, 307, 352, 378, 397, 412, 434, 526, 572, 653, 737, 793, 858, 913, 957, 959, 988, 1009, 1058, 1078, 1105, 1125, 1166, 1197, 1199, 1201, 1271, 1316, 1339, 1353, 1365, 1395, 1444, 1448, 1468, 1476, 1488, 1500, 1521, 1535, 1698, 1817, 2998, 3004, 3043, 3078, 3081, 3090, 3115, 3117, 3142, 3153, 3190, 3249
Zero-point energy: 117.9 kcal/mol
Entropy at 298.15 K (vibrations below 60 cm^-1 counted as 60): 471.5 J/(mol K)
Rotational constants (GHz): 1.876, 0.458, 0.407

COc1cccc(CCO)c1, C9H12O2

Harmonic vibrations (cm^-1): 37, 86, 96, 154, 212, 222, 266, 289, 355, 371, 438, 463, 472, 536, 560, 639, 713, 728, 802, 857, 887, 895, 904, 987, 990, 1013, 1054, 1084, 1092, 1108, 1178, 1182, 1196, 1203, 1222, 1226, 1300, 1329, 1356, 1364, 1389, 1426, 1468, 1484, 1492, 1507, 1515, 1517, 1533, 1644, 1649, 3014, 3023, 3045, 3091, 3098, 3107, 3160, 3177, 3194, 3206, 3210, 3808
Zero-point energy: 122.4 kcal/mol
Entropy at 298.15 K (vibrations below 60 cm^-1 counted as 60): 423.9 J/(mol K)
Rotational constants (GHz): 1.594, 0.789, 0.587

CC(=O)[C@H]1C(=O)NC(=O)[C@H]1B(O)O, C6H8BNO5

Harmonic vibrations (cm^-1): 57, 62, 88, 135, 147, 162, 166, 171, 276, 314, 366, 394, 421, 519, 525, 544, 572, 602, 627, 643, 680, 722, 724, 766, 800, 884, 898, 966, 990, 1035, 1045, 1078, 1108, 1169, 1184, 1211, 1236, 1248, 1335, 1366, 1375, 1394, 1400, 1456, 1474, 1485, 1778, 1786, 1831, 3030, 3043, 3116, 3126, 3169, 3625, 3736, 3854
Zero-point energy: 97.1 kcal/mol
Entropy at 298.15 K (vibrations below 60 cm^-1 counted as 60): 459.6 J/(mol K)
Rotational constants (GHz): 1.087, 0.814, 0.540

C=C[C@@H](C[C@@H](C=C)C(C)(C)C)C(F)(F)F, C12H19F3

Harmonic vibrations (cm^-1): 6, 27, 44, 65, 81, 88, 118, 186, 209, 228, 237, 252, 268, 271, 278, 314, 330, 357, 362, 400, 412, 436, 467, 479, 539, 555, 576, 658, 662, 720, 794, 812, 866, 930, 943, 946, 950, 950, 960, 978, 990, 1017, 1024, 1031, 1038, 1074, 1110, 1128, 1143, 1190, 1199, 1232, 1257, 1259, 1271, 1281, 1295, 1322, 1325, 1344, 1356, 1390, 1402, 1404, 1412, 1431, 1464, 1466, 1487, 1492, 1493, 1496, 1514, 1517, 1526, 1689, 1697, 3026, 3028, 3033, 3050, 3061, 3076, 3098, 3100, 3104, 3106, 3113, 3118, 3119, 3130, 3144, 3145, 3157, 3233, 3240
Zero-point energy: 181.0 kcal/mol
Entropy at 298.15 K (vibrations below 60 cm^-1 counted as 60): 550.4 J/(mol K)
Rotational constants (GHz): 0.847, 0.365, 0.354